Bond strengths (calculated, gas phase, 298.15 K, ±0.02 eV)

C#CCC(O)CC1CC1

bond: radicals formed | bond dissociation enthalpy (eV)
C-H: [C]#CCC(O)CC1CC1 + [H] (hydrogen atom) | 5.770
C-C: [C]#C + [CH2]C(O)CC1CC1 | 5.506
C-H: C#CCC(O)CC1[CH]C1 + [H] (hydrogen atom) | 4.717
O-H: C#CCC([O])CC1CC1 + [H] (hydrogen atom) | 4.633
C-H: C#CCC(O)C[C]1CC1 + [H] (hydrogen atom) | 4.611
C-C: C#CCC([CH2])O + [CH]1CC1 | 4.326
C-H: C#CCC(O)[CH]C1CC1 + [H] (hydrogen atom) | 4.270
C-O: C#CC[CH]CC1CC1 + [OH] (hydroxyl radical) | 4.238
C-H: C#CC[C](O)CC1CC1 + [H] (hydrogen atom) | 4.114
C-H: C#C[CH]C(O)CC1CC1 + [H] (hydrogen atom) | 3.939
C-C: C#CC[CH]O + [CH2]C1CC1 | 3.691
C-C: C#C[CH2] + O[CH]CC1CC1 | 3.319

CCC=COCc1ccc(C)cc1

C-H: CCC=COCc1[c]cc(C)cc1 + [H] (hydrogen atom) | 4.872
C-H: CCC=COCc1c[c]c(C)cc1 + [H] (hydrogen atom) | 4.871
C-H: CC[C]=COCc1ccc(C)cc1 + [H] (hydrogen atom) | 4.727
C-H: CCC=[C]OCc1ccc(C)cc1 + [H] (hydrogen atom) | 4.651
C-C: CCC=COCc1cc[c]cc1 + [CH3] (methyl radical) | 4.482
C-H: [CH2]CC=COCc1ccc(C)cc1 + [H] (hydrogen atom) | 4.400
C-C: [CH2]C (ethyl radical) + [CH]=COCc1ccc(C)cc1 | 4.368
C-C: [CH2]OC=CCC + Cc1cc[c]cc1 | 4.361
C-O: [CH]=CCC + Cc1ccc(C[O])cc1 | 4.347
C-H: [CH2]c1ccc(COC=CCC)cc1 + [H] (hydrogen atom) | 3.897
C-H: CCC=CO[CH]c1ccc(C)cc1 + [H] (hydrogen atom) | 3.689
C-H: C[CH]C=COCc1ccc(C)cc1 + [H] (hydrogen atom) | 3.674
C-C: [CH3] (methyl radical) + [CH2]C=COCc1ccc(C)cc1 | 3.197
C-O: CCC=C[O] + [CH2]c1ccc(C)cc1 | 2.121